Calculated positions (Å) and forces (kcal/mol/Å, ±0.2), one bond to hydrogen stretched or pressed. Atoms in the order of the SMILES, hydrogens last

molecule,bond,relaxed length (Å),length (Å),"force on H, away from its neighbour (kcal/mol/Å)",energy above the relaxed shape (kcal/mol)
CS(=O)(=O)[C@H](F)CC1CC1,C1–H12,1.085,1.411,-108.7,23.8
C[Si](C)(C)CBCN,C5–H18,1.092,1.005,85.3,3.4
COC(=O)c1ccc(Cc2ccccc2)o1,C12–H25,1.081,0.952,152.7,8.7
Nc1ccc([SiH2]OCC(=O)O)cc1,C4–H17,1.084,1.409,-107.4,23.6
N#C[C@](O)(CC(N)=O)c1ccc(N)cc1,N13–H24,1.006,1.208,-114.5,14.3
C=NC[Si](C)(C)C,C5–H12,1.091,0.959,147.4,8.5

**CS(=O)(=O)[C@H](F)CC1CC1**

atom,x (Å),y (Å),z (Å),Fx (kcal/mol/Å),Fy (kcal/mol/Å),Fz (kcal/mol/Å)
C1,-2.117,1.484,2.285,-32.4,-79.4,30.4
S2,-0.438,1.254,1.800,-1.6,-7.9,3.3
O3,0.041,2.456,1.181,-1.5,0.9,0.5
O4,0.273,0.667,2.896,0.8,1.2,-1.0
C5,-0.562,0.040,0.473,-0.2,-0.5,0.6
F6,-1.301,-1.029,0.938,0.9,-0.2,-1.0
C7,0.814,-0.407,0.043,-0.4,0.5,-0.2
C8,0.739,-1.292,-1.171,0.0,-0.3,-0.1
C9,1.903,-1.331,-2.115,-0.2,-0.4,0.0
C10,0.625,-0.649,-2.525,-0.4,-0.6,-0.5
H11,-2.684,1.859,1.438,-3.1,-4.6,0.7
H12,-2.631,0.257,2.756,39.6,94.5,-36.3
H13,-2.093,2.223,3.082,-2.2,-4.2,3.1
H14,-1.117,0.513,-0.339,-0.1,0.0,-0.2
H15,1.403,0.484,-0.183,0.1,0.0,0.0
H16,1.287,-0.914,0.884,0.1,-0.1,0.2
H17,0.200,-2.219,-1.032,0.1,0.0,0.0
H18,2.751,-0.705,-1.882,0.2,0.2,0.0
H19,2.146,-2.272,-2.584,0.1,0.0,0.1
H20,0.630,0.430,-2.563,-0.1,0.5,0.0
H21,0.011,-1.129,-3.271,0.3,0.3,0.4

**C[Si](C)(C)CBCN**

atom,x (Å),y (Å),z (Å),Fx (kcal/mol/Å),Fy (kcal/mol/Å),Fz (kcal/mol/Å)
C1,1.144,-2.231,0.832,0.3,0.3,0.1
Si2,0.916,-0.409,0.486,-0.3,-2.0,0.1
C3,1.168,-0.073,-1.333,-0.4,0.0,-0.1
C4,2.138,0.588,1.484,-0.2,-0.2,0.2
C5,-0.835,0.094,1.031,-3.8,-79.1,-12.9
B6,-1.785,-0.315,-0.099,-0.2,-2.4,-0.5
C7,-2.231,0.654,-1.246,-0.3,0.3,0.2
N8,-1.709,2.021,-1.152,0.2,0.3,-0.7
H9,1.042,-2.445,1.897,0.1,0.0,-0.2
H10,0.399,-2.825,0.300,0.0,0.0,-0.1
H11,2.132,-2.570,0.515,-0.2,0.0,0.1
H12,0.840,0.936,-1.583,0.1,0.0,0.0
H13,0.596,-0.772,-1.946,0.1,0.1,0.0
H14,2.219,-0.179,-1.604,0.3,-0.1,-0.1
H15,1.974,0.457,2.555,0.1,0.0,-0.2
H16,2.050,1.651,1.257,-0.1,0.5,0.0
H17,3.162,0.282,1.261,0.0,0.0,0.0
H18,-0.785,1.083,1.200,4.0,84.0,14.0
H19,-0.987,-0.443,1.969,0.1,-1.7,-0.6
H20,-2.168,-1.448,-0.183,-0.2,0.3,-0.1
H21,-1.877,0.213,-2.185,0.1,-0.2,-0.1
H22,-3.329,0.599,-1.317,0.1,0.0,0.0
H23,-2.095,2.605,-1.881,0.1,-0.3,0.5
H24,-1.984,2.440,-0.274,-0.1,0.2,0.5

**COC(=O)c1ccc(Cc2ccccc2)o1**

atom,x (Å),y (Å),z (Å),Fx (kcal/mol/Å),Fy (kcal/mol/Å),Fz (kcal/mol/Å)
C1,3.116,4.710,0.477,0.1,-0.1,0.1
O2,2.333,3.530,0.266,-0.4,-0.4,0.3
C3,1.965,2.912,1.396,0.7,0.8,0.8
O4,2.250,3.294,2.506,-0.2,-0.3,-1.1
C5,1.172,1.710,1.144,0.0,-0.1,0.2
C6,0.635,0.824,2.025,-0.2,-0.3,-0.9
C7,-0.032,-0.160,1.238,0.0,0.2,0.3
C8,0.150,0.204,-0.061,0.2,0.2,0.0
C9,-0.286,-0.384,-1.359,-0.8,0.1,0.4
C10,-1.111,-1.626,-1.156,1.4,0.7,-0.4
C11,-0.508,-2.881,-1.129,-2.5,1.7,0.3
C12,-1.265,-4.027,-0.907,-65.7,132.7,-1.9
C13,-2.638,-3.926,-0.708,0.3,3.0,-0.3
C14,-3.248,-2.676,-0.731,-1.1,-0.9,0.3
C15,-2.487,-1.534,-0.954,0.1,0.4,0.0
O16,0.884,1.343,-0.137,-0.1,0.0,-0.4
H17,2.567,5.426,1.082,-0.2,0.1,0.0
H18,4.046,4.459,0.980,0.1,0.0,0.1
H19,3.310,5.107,-0.512,0.0,0.0,-0.1
H20,0.717,0.885,3.095,0.1,0.0,0.5
H21,-0.576,-1.022,1.579,-0.2,-0.1,0.1
H22,-0.859,0.365,-1.909,0.1,0.0,0.0
H23,0.596,-0.610,-1.960,0.3,-0.1,-0.2
H24,0.561,-2.962,-1.283,0.2,-0.2,-0.1
H25,-0.842,-4.880,-0.896,67.8,-136.8,2.0
H26,-3.228,-4.815,-0.539,-0.2,-0.4,0.1
H27,-4.314,-2.591,-0.579,0.1,0.2,-0.1
H28,-2.963,-0.562,-0.971,0.1,-0.2,0.0

**Nc1ccc([SiH2]OCC(=O)O)cc1**

atom,x (Å),y (Å),z (Å),Fx (kcal/mol/Å),Fy (kcal/mol/Å),Fz (kcal/mol/Å)
N1,3.560,1.356,-1.017,-0.2,0.0,-1.1
C2,2.407,0.588,-0.877,-0.3,-1.1,1.7
C3,1.461,0.533,-1.903,-5.0,0.7,-8.0
C4,0.291,-0.192,-1.735,-59.8,-3.9,-66.4
C5,0.013,-0.879,-0.545,-6.3,-0.7,-6.8
Si6,-1.573,-1.811,-0.335,-1.1,-0.2,-1.2
O7,-2.827,-0.785,-0.006,0.3,0.3,0.2
C8,-2.714,0.464,0.599,0.4,-0.3,0.5
C9,-2.102,0.389,1.978,-0.3,-0.5,-1.1
O10,-1.562,-0.578,2.442,0.1,0.0,0.2
O11,-2.211,1.564,2.620,-0.1,0.4,0.4
C12,0.973,-0.811,0.473,2.2,1.4,-1.0
C13,2.150,-0.094,0.315,0.3,-0.1,0.8
H14,3.848,1.512,-1.969,-0.2,0.0,0.4
H15,4.329,1.069,-0.436,-0.2,-0.1,0.1
H16,1.650,1.056,-2.832,0.3,0.2,0.2
H17,-0.631,-0.238,-2.799,70.1,3.5,81.3
H18,-1.962,-2.439,-1.613,0.4,0.2,0.4
H19,-1.427,-2.847,0.699,0.2,0.0,0.3
H20,-2.090,1.149,0.015,0.1,0.1,-0.3
H21,-3.704,0.910,0.684,-0.3,0.0,-0.1
H22,-1.766,1.458,3.470,0.1,0.1,0.2
H23,0.794,-1.324,1.409,-0.5,0.0,-0.3
H24,2.876,-0.057,1.117,-0.2,0.0,-0.2

**N#C[C@](O)(CC(N)=O)c1ccc(N)cc1**

atom,x (Å),y (Å),z (Å),Fx (kcal/mol/Å),Fy (kcal/mol/Å),Fz (kcal/mol/Å)
N1,2.334,1.691,-1.765,0.3,0.2,-0.2
C2,1.303,1.260,-1.469,-0.2,-0.2,0.2
C3,-0.030,0.761,-1.028,-0.2,0.2,-0.1
O4,-0.869,0.568,-2.133,-0.1,0.5,-0.1
C5,-0.623,1.815,-0.069,-0.5,0.0,-0.6
C6,-0.821,3.151,-0.756,-0.4,-0.6,-1.0
N7,-0.544,4.246,-0.021,-0.4,0.3,-0.9
O8,-1.236,3.226,-1.905,0.2,0.1,1.0
C9,0.134,-0.555,-0.292,0.1,-0.5,0.3
C10,-0.873,-1.513,-0.365,-0.1,1.0,0.3
C11,-0.778,-2.692,0.360,-0.4,-1.4,0.1
C12,0.329,-2.941,1.175,6.5,-1.6,0.6
N13,0.398,-4.100,1.947,95.8,-26.5,32.4
C14,1.337,-1.979,1.246,-0.5,2.2,-1.3
C15,1.240,-0.802,0.517,0.0,-0.6,0.8
H16,-1.147,1.457,-2.416,0.2,-0.3,0.0
H17,-1.599,1.441,0.247,0.1,0.1,-0.2
H18,0.010,1.905,0.812,0.3,0.0,0.5
H19,-0.626,5.146,-0.461,0.0,0.0,0.1
H20,-0.100,4.176,0.873,0.6,0.0,0.9
H21,-1.724,-1.338,-1.005,-0.1,-0.2,0.0
H22,-1.566,-3.430,0.292,-0.2,-0.2,-0.3
H23,-0.134,-4.874,1.583,4.6,-2.7,-0.4
H24,1.519,-4.437,2.244,-105.7,30.6,-32.0
H25,2.206,-2.158,1.866,0.2,-0.5,-0.1
H26,2.047,-0.083,0.569,0.0,0.2,-0.1

**C=NC[Si](C)(C)C**

atom,x (Å),y (Å),z (Å),Fx (kcal/mol/Å),Fy (kcal/mol/Å),Fz (kcal/mol/Å)
C1,-2.965,0.330,0.190,-0.6,0.1,-0.4
N2,-1.919,0.540,0.875,0.4,0.0,0.3
C3,-0.944,-0.529,0.951,0.4,0.0,0.8
Si4,0.612,-0.048,-0.011,-2.6,-0.6,0.0
C5,0.136,0.247,-1.792,-112.7,-33.8,76.7
C6,1.820,-1.468,0.105,-0.1,-0.1,0.6
C7,1.335,1.496,0.739,-0.3,0.5,0.2
H8,-3.696,1.124,0.084,0.2,-0.1,0.2
H9,-3.169,-0.625,-0.304,0.0,0.0,0.0
H10,-1.339,-1.485,0.579,0.0,-0.2,-0.3
H11,-0.662,-0.667,1.998,-0.2,0.1,-0.1
H12,0.904,0.476,-2.319,118.2,35.2,-80.7
H13,-0.315,-0.644,-2.231,-1.8,-0.3,1.7
H14,-0.582,1.062,-1.874,-1.9,-0.7,1.7
H15,1.404,-2.379,-0.327,0.1,0.0,0.1
H16,2.083,-1.679,1.143,0.0,0.1,-0.5
H17,2.743,-1.239,-0.430,0.3,0.0,-0.1
H18,2.212,1.835,0.186,0.3,0.1,-0.3
H19,0.598,2.300,0.738,0.2,-0.3,-0.1
H20,1.639,1.323,1.772,0.1,0.0,0.3